Proton affinities of C#Cc1ccnc(CO)n1, calculated (isolated molecules, 298.15 K, ±0.5 kcal/mol)

ion formed: atom; proton affinity (kcal/mol)
C#Cc1cc[nH+]c(CO)n1: N; 220.9
C#Cc1ccnc(CO)[nH+]1: N; 220.9